# Vibrations (computed, gas phase, harmonic)

## N#Cc1ccc(CO)nc1, C7H6N2O

Frequencies (harmonic, cm-1): 42, 93, 133, 228, 241, 378, 389, 417, 453, 515, 559, 564, 655, 733, 734, 845, 848, 956, 998, 1039, 1046, 1117, 1152, 1226, 1237, 1270, 1274, 1311, 1347, 1405, 1472, 1510, 1531, 1604, 1652, 2285, 3011, 3039, 3195, 3197, 3214, 3710
Zero-point energy: 75.2 kcal/mol
Entropy at 298.15 K (vibrations below 60 cm^-1 counted as 60): 385.1 J/(mol K)
Rotational constants (GHz): 4.625, 0.724, 0.628

## N#Cc1ccc(Cl)cn1, C6H3ClN2

Frequencies (harmonic, cm-1): 84, 143, 238, 294, 364, 402, 440, 548, 550, 607, 654, 759, 814, 857, 950, 988, 1033, 1135, 1145, 1229, 1268, 1311, 1396, 1496, 1602, 1619, 2288, 3197, 3212, 3225
Zero-point energy: 48.4 kcal/mol
Entropy at 298.15 K (vibrations below 60 cm^-1 counted as 60): 358.3 J/(mol K)
Rotational constants (GHz): 5.854, 0.712, 0.635

## N#Cc1ccc(S)cn1, C6H4N2S

Frequencies (harmonic, cm-1): 83, 142, 154, 235, 276, 361, 398, 440, 547, 549, 600, 656, 758, 812, 853, 935, 945, 985, 1036, 1136, 1154, 1234, 1270, 1326, 1405, 1498, 1594, 1618, 2286, 2713, 3170, 3194, 3218
Zero-point energy: 53.7 kcal/mol
Entropy at 298.15 K (vibrations below 60 cm^-1 counted as 60): 370.6 J/(mol K)
Rotational constants (GHz): 5.770, 0.717, 0.638

## N#Cc1ccc(S)nc1, C6H4N2S

Frequencies (harmonic, cm-1): 82, 138, 221, 275, 283, 363, 402, 450, 544, 552, 596, 652, 752, 812, 845, 914, 960, 992, 1039, 1141, 1174, 1232, 1258, 1318, 1398, 1502, 1586, 1638, 2282, 2717, 3192, 3203, 3218
Zero-point energy: 53.9 kcal/mol
Entropy at 298.15 K (vibrations below 60 cm^-1 counted as 60): 366.5 J/(mol K)
Rotational constants (GHz): 5.747, 0.721, 0.641

## N#Cc1ccc([N+](=O)[O-])cn1, C6H3N3O2

Frequencies (harmonic, cm-1): 51, 78, 136, 222, 257, 343, 382, 422, 504, 545, 562, 587, 652, 725, 780, 790, 873, 875, 975, 1006, 1036, 1129, 1159, 1233, 1281, 1302, 1386, 1409, 1499, 1588, 1629, 1647, 2291, 3221, 3225, 3238
Zero-point energy: 55.8 kcal/mol
Entropy at 298.15 K (vibrations below 60 cm^-1 counted as 60): 388.9 J/(mol K)
Rotational constants (GHz): 4.059, 0.609, 0.530

## NC(=O)c1ccc(C(=O)O)cn1, C7H6N2O3

Frequencies (harmonic, cm-1): 52, 76, 79, 149, 236, 251, 296, 304, 409, 450, 460, 474, 539, 600, 625, 633, 649, 711, 712, 761, 825, 828, 903, 972, 1024, 1044, 1100, 1121, 1130, 1178, 1221, 1285, 1317, 1384, 1397, 1431, 1520, 1600, 1618, 1649, 1768, 1805, 3208, 3210, 3230, 3598, 3746, 3777
Zero-point energy: 82.0 kcal/mol
Entropy at 298.15 K (vibrations below 60 cm^-1 counted as 60): 421.7 J/(mol K)
Rotational constants (GHz): 2.942, 0.482, 0.414